**Conformers (computed, isolated molecules, atoms numbered as in the SMILES, hydrogens last, ±0.4 kJ/mol)**

**C=CC/C=C/c1cccc(C(C)(C)C)c1**

conformer: shape | energy above the lowest (kJ/mol)
1: C1-C2-C3-C4 116°; C2-C3-C4-C5 116°; C4-C5-C6-C7 -168°; C9-C10-C11-C12 -178° | 0.0
2: C1-C2-C3-C4 -117°; C2-C3-C4-C5 -117°; C4-C5-C6-C7 -9°; C9-C10-C11-C12 1° | 0.1
3: C1-C2-C3-C4 119°; C2-C3-C4-C5 118°; C4-C5-C6-C7 -9°; C9-C10-C11-C12 -119° | 0.2
4: C1-C2-C3-C4 -118°; C2-C3-C4-C5 -118°; C4-C5-C6-C7 -168°; C9-C10-C11-C12 -118° | 0.5
5: C1-C2-C3-C4 -10°; C2-C3-C4-C5 119°; C4-C5-C6-C7 -160°; C9-C10-C11-C12 -1° | 1.1

**C=CC/C=C\c1cccc(C(C)(C)C)c1**

1: C1-C2-C3-C4 10°; C2-C3-C4-C5 -104°; C4-C5-C6-C7 -142°; C9-C10-C11-C12 4° | 0.0
2: C1-C2-C3-C4 10°; C2-C3-C4-C5 -104°; C4-C5-C6-C7 -142°; C9-C10-C11-C12 -180° | 1.1
3: C1-C2-C3-C4 10°; C2-C3-C4-C5 -105°; C4-C5-C6-C7 39°; C9-C10-C11-C12 2° | 3.5
4: C1-C2-C3-C4 -119°; C2-C3-C4-C5 -109°; C4-C5-C6-C7 -139°; C9-C10-C11-C12 3° | 4.5
5: C1-C2-C3-C4 -119°; C2-C3-C4-C5 -135°; C4-C5-C6-C7 142°; C9-C10-C11-C12 -61° | 6.4